## Calculated enthalpies of homolysis (isolated molecules, 298.15 K, ±2 kJ/mol)

### CC(=O)c1ccc(S)nc1

bond	radicals formed	enthalpy of homolysis (kJ/mol)
C-C	methyl radical, [CH3] + O=[C]c1ccc(S)nc1	358
C-C	acetyl radical, C[C]=O + Sc1cc[c]cn1	416
C-S	CC(=O)c1cc[c]nc1 + sulfanyl radical, [SH]	359
C-H	[CH2]C(=O)c1ccc(S)nc1 + hydrogen atom, [H]	405
C-H	CC(=O)c1[c]cc(S)nc1 + hydrogen atom, [H]	469
C-H	CC(=O)c1c[c]c(S)nc1 + hydrogen atom, [H]	475
S-H	CC(=O)c1ccc([S])nc1 + hydrogen atom, [H]	366
C-H	CC(=O)c1[c]nc(S)cc1 + hydrogen atom, [H]	447

### CC(=O)c1ccc([N+](=O)[O-])nc1

bond	radicals formed	enthalpy of homolysis (kJ/mol)
C-C	methyl radical, [CH3] + O=[C]c1ccc([N+](=O)[O-])nc1	363
C-C	acetyl radical, C[C]=O + O=[N+]([O-])c1cc[c]cn1	410
C-H	[CH2]C(=O)c1ccc([N+](=O)[O-])nc1 + hydrogen atom, [H]	404
C-H	CC(=O)c1[c]cc([N+](=O)[O-])nc1 + hydrogen atom, [H]	473
C-H	CC(=O)c1c[c]c([N+](=O)[O-])nc1 + hydrogen atom, [H]	483
C-H	CC(=O)c1[c]nc([N+](=O)[O-])cc1 + hydrogen atom, [H]	451
C-N	CC(=O)c1cc[c]nc1 + O=[N+][O-]	274